## Computed conformers (isolated molecules, atoms numbered as in the SMILES, hydrogens last, ±0.1 kcal/mol)

### C=C(C)/C(O)=C\C(=O)CC(F)F

conformer: shape, energy above the lowest (kcal/mol)
1: C1-C2-C4-O5 -64°; C2-C4-O5-H18 1°; C4-C6-C7-O8 -1°; C6-C7-C9-C10 -158°; C7-C9-C10-F11 -171°, 0.00
2: C1-C2-C4-O5 -65°; C2-C4-O5-H18 2°; C4-C6-C7-O8 0°; C6-C7-C9-C10 158°; C7-C9-C10-F11 -73°, 0.17
3: C1-C2-C4-O5 -62°; C2-C4-O5-H18 0°; C4-C6-C7-O8 -4°; C6-C7-C9-C10 -133°; C7-C9-C10-F11 68°, 0.18
4: C1-C2-C4-O5 -126°; C2-C4-O5-H18 -177°; C4-C6-C7-O8 -160°; C6-C7-C9-C10 133°; C7-C9-C10-F11 -69°, 1.12

### C[Si](C)(C)[C@H]1CCCCC[C@H]1OCC1CCCCC1

1: C1-Si2-C5-C6 -163°; C10-C11-O12-C13 -81°; C11-O12-C13-C14 169°; O12-C13-C14-C15 173°; C13 on C14 equatorial, 0.00
2: C1-Si2-C5-C6 79°; C10-C11-O12-C13 -172°; C11-O12-C13-C14 162°; O12-C13-C14-C15 172°; C13 on C14 equatorial, 0.43
3: C1-Si2-C5-C6 78°; C10-C11-O12-C13 -73°; C11-O12-C13-C14 169°; O12-C13-C14-C15 54°; C13 on C14 axial, 1.24
4: C1-Si2-C5-C6 -163°; C10-C11-O12-C13 -148°; C11-O12-C13-C14 86°; O12-C13-C14-C15 60°; C13 on C14 equatorial, 1.58
5: C1-Si2-C5-C6 155°; C10-C11-O12-C13 -81°; C11-O12-C13-C14 176°; O12-C13-C14-C15 -56°, 2.99

### C[Si](C)(C)[C@H]1CCCCC[C@@H]1OCC1CCCCC1

1: C1-Si2-C5-C6 -71°; C10-C11-O12-C13 169°; C11-O12-C13-C14 -163°; O12-C13-C14-C15 63°; C13 on C14 equatorial, 0.00
2: C1-Si2-C5-C6 -91°; C10-C11-O12-C13 155°; C11-O12-C13-C14 -180°; O12-C13-C14-C15 -61°; C13 on C14 equatorial, 0.15
3: C1-Si2-C5-C6 75°; C10-C11-O12-C13 160°; C11-O12-C13-C14 -179°; O12-C13-C14-C15 -177°; C13 on C14 equatorial, 0.37
4: C1-Si2-C5-C6 151°; C10-C11-O12-C13 60°; C11-O12-C13-C14 60°; O12-C13-C14-C15 174°; C13 on C14 equatorial, 0.49
5: C1-Si2-C5-C6 33°; C10-C11-O12-C13 158°; C11-O12-C13-C14 -114°; O12-C13-C14-C15 -174°; C13 on C14 equatorial, 1.12

### C[C@H](CP(C)C)OC(=O)Cc1ccccc1

1: C1-C2-C3-P4 75°; C2-C3-P4-C5 82°; C1-C2-O7-C8 -156°; C2-O7-C8-O9 -2°; O7-C8-C10-C11 -84°, 0.00
2: C1-C2-C3-P4 -178°; C2-C3-P4-C5 93°; C1-C2-O7-C8 -78°; C2-O7-C8-O9 -3°; O7-C8-C10-C11 -74°, 0.03
3: C1-C2-C3-P4 -60°; C2-C3-P4-C5 176°; C1-C2-O7-C8 -88°; C2-O7-C8-O9 3°; O7-C8-C10-C11 67°, 0.50
4: C1-C2-C3-P4 178°; C2-C3-P4-C5 -176°; C1-C2-O7-C8 -85°; C2-O7-C8-O9 -3°; O7-C8-C10-C11 -80°, 0.51
5: C1-C2-C3-P4 75°; C2-C3-P4-C5 79°; C1-C2-O7-C8 -158°; C2-O7-C8-O9 1°; O7-C8-C10-C11 -172°, 0.76

### O=CC(=O)CC(=O)OC(F)(F)F

1: O1-C2-C3-O4 -166°; C2-C3-C5-C6 65°; C3-C5-C6-O7 11°; C5-C6-O8-C9 -178°; C6-O8-C9-F10 179°, 0.00
2: O1-C2-C3-O4 -179°; C2-C3-C5-C6 -178°; C3-C5-C6-O7 -102°; C5-C6-O8-C9 -176°; C6-O8-C9-F10 178°, 0.46
3: O1-C2-C3-O4 -178°; C2-C3-C5-C6 53°; C3-C5-C6-O7 -147°; C5-C6-O8-C9 179°; C6-O8-C9-F10 -63°, 0.67
4: O1-C2-C3-O4 169°; C2-C3-C5-C6 -90°; C3-C5-C6-O7 -153°; C5-C6-O8-C9 179°; C6-O8-C9-F10 -61°, 1.19

### c1cc(/N=N/c2cc3snnc3nn2)nnn1

1: C2-C3-N4-N5 19°; N4-N5-C6-C7 -14°, 0.00
2: C2-C3-N4-N5 -143°; N4-N5-C6-C7 144°, 2.63
3: C2-C3-N4-N5 -145°; N4-N5-C6-C7 -171°, 3.18